**Bond dissociation enthalpies of NC(C[N+](=O)[O-])C(=O)NCC1CC1 (computed, gas phase, 298.15 K, machine-learned potential, ±2 kJ/mol)**

bond: radicals formed | bond dissociation enthalpy (kJ/mol)
- C-N: [CH2]C(N)C(=O)NCC1CC1 + O=[N+][O-] | 264
- C-C: N[CH]C(=O)NCC1CC1 + [CH2][N+](=O)[O-] | 317
- C-C: N[CH]C[N+](=O)[O-] + O=[C]NCC1CC1 | 336
- C-N: [NH2] + O=C([CH]C[N+](=O)[O-])NCC1CC1 | 357
- C-H: N[C](C[N+](=O)[O-])C(=O)NCC1CC1 + [H] | 364
- C-C: [CH2]NC(=O)C(N)C[N+](=O)[O-] + [CH]1CC1 | 387
- C-H: NC(C[N+](=O)[O-])C(=O)N[CH]C1CC1 + [H] | 391
- C-H: NC([CH][N+](=O)[O-])C(=O)NCC1CC1 + [H] | 409
- C-N: [NH]C(=O)C(N)C[N+](=O)[O-] + [CH2]C1CC1 | 410
- C-N: NC([C]=O)C[N+](=O)[O-] + [NH]CC1CC1 | 420
- N-H: [NH]C(C[N+](=O)[O-])C(=O)NCC1CC1 + [H] | 428
- C-H: NC(C[N+](=O)[O-])C(=O)NC[C]1CC1 + [H] | 447
- C-H: NC(C[N+](=O)[O-])C(=O)NCC1[CH]C1 + [H] | 456
- N-H: NC(C[N+](=O)[O-])C(=O)[N]CC1CC1 + [H] | 473